# Calculated heats of reaction (gas phase, 298.15 K, ±0.03 eV)

reaction	type	reaction enthalpy (eV)	Gibbs energy of reaction (eV)
CN(C)C1OC(=O)C(O)C1Cl + hydrogen chloride, Cl -> CN(C)C1CC(O)C(=O)O1 + chlorine, ClCl	reverse of the chlorination of a saturated carbon	1.180	1.159
CN(C)C1(Cl)CC(O)C(=O)O1 + hydrogen chloride, Cl -> CN(C)C1CC(O)C(=O)O1 + chlorine, ClCl	reverse of the chlorination of a saturated carbon	1.438	1.395
CN(C)C1CC(=O)C(=O)O1 + hydrogen, [H][H] -> CN(C)C1CC(O)C(=O)O1	reverse of the loss of hydrogen from the alcohol	-0.962	-0.591
CN(C)C1C=CC(=O)O1 + water, O -> CN(C)C1CC(O)C(=O)O1	reverse of the loss of water	-0.283	0.193
CCCC(=O)Nc1cccc(NC(=O)CCl)c1 + hydrogen chloride, Cl -> CCCC(=O)Nc1cccc(NC(C)=O)c1 + chlorine, ClCl	reverse of the chlorination of a saturated carbon	1.164	1.111
CCCC(=O)Nc1cccc(NC(C)=O)c1Cl + hydrogen chloride, Cl -> CCCC(=O)Nc1cccc(NC(C)=O)c1 + chlorine, ClCl	reverse of the chlorination of the aromatic ring	1.259	1.221
CC(=O)Nc1cccc(N)c1 + CCCC(=O)O -> CCCC(=O)Nc1cccc(NC(C)=O)c1 + water, O	reverse of the hydrolysis of the C(=O)-N bond	-0.089	0.001
CCCC(=O)Nc1cccc(NC(C)=O)c1[N+](=O)[O-] + water, O -> CCCC(=O)Nc1cccc(NC(C)=O)c1 + nitric acid, O[N+](=O)[O-]	reverse of the nitration of the aromatic ring with nitric acid	1.187	1.089
CCCC(=O)Nc1ccc([N+](=O)[O-])c(NC(C)=O)c1 + water, O -> CCCC(=O)Nc1cccc(NC(C)=O)c1 + nitric acid, O[N+](=O)[O-]	reverse of the nitration of the aromatic ring with nitric acid	1.380	1.294
CCCC(=O)Nc1ccc(Cl)c(NC(C)=O)c1 + hydrogen chloride, Cl -> CCCC(=O)Nc1cccc(NC(C)=O)c1 + chlorine, ClCl	reverse of the chlorination of the aromatic ring	1.311	1.280
CC(=O)Nc1cccc(NC(C)=O)c1 + propane, CCC -> CCCC(=O)Nc1cccc(NC(C)=O)c1 + methane, C	reverse of the exchange of groups with methane	-0.135	-0.018
CCC(Cl)C(=O)Nc1cccc(NC(C)=O)c1 + hydrogen chloride, Cl -> CCCC(=O)Nc1cccc(NC(C)=O)c1 + chlorine, ClCl	reverse of the chlorination of a saturated carbon	1.312	1.265
N#CC(F)NC(=O)c1cccc([N+](=O)[O-])c1 + water, O -> N#CC(F)NC(=O)c1ccccc1 + nitric acid, O[N+](=O)[O-]	reverse of the nitration of the aromatic ring with nitric acid	1.232	1.166
acetonitrile, CC#N + O=C(NCF)c1ccccc1 -> N#CC(F)NC(=O)c1ccccc1 + methane, C	reverse of the exchange of groups with methane	0.184	0.250
hydrogen cyanide, C#N + CC(F)NC(=O)c1ccccc1 -> N#CC(F)NC(=O)c1ccccc1 + methane, C	reverse of the exchange of groups with methane	0.070	0.091
N#CC(F)(Cl)NC(=O)c1ccccc1 + hydrogen chloride, Cl -> N#CC(F)NC(=O)c1ccccc1 + chlorine, ClCl	reverse of the chlorination of a saturated carbon	0.935	0.892
NC(=O)C(F)NC(=O)c1ccccc1 -> N#CC(F)NC(=O)c1ccccc1 + water, O	reverse of the addition of water to the C≡N bond	1.107	0.603
N#CC(N)F + benzoic acid, O=C(O)c1ccccc1 -> N#CC(F)NC(=O)c1ccccc1 + water, O	reverse of the hydrolysis of the C(=O)-N bond	0.021	0.081
N#CC(F)NC(=O)c1ccccc1Cl + hydrogen chloride, Cl -> N#CC(F)NC(=O)c1ccccc1 + chlorine, ClCl	reverse of the chlorination of the aromatic ring	1.133	1.096
N#CC(F)NC(=O)c1ccc(Cl)cc1 + hydrogen chloride, Cl -> N#CC(F)NC(=O)c1ccccc1 + chlorine, ClCl	reverse of the chlorination of the aromatic ring	1.247	1.222